**Reaction enthalpies from bond strengths, calculated (gas phase, 298.15 K, bond dissociation enthalpies in kJ/mol, machine-learned potential, ±2 kJ/mol)**

CC(=O)COC(=O)C(O)C(C)=O + ammonia (N) → methylamine (CN) + CC(=O)C(O)C(=O)OCC=O; broken C-C in CC(=O)COC(=O)C(O)C(C)=O 361.9, N-H in ammonia (N) 448.6; formed C-N in methylamine (CN) 352.4, C-H in CC(=O)C(O)C(=O)OCC=O 377.4; ΔH 810.5 - 729.8 = 80.7 kJ/mol

CC(=O)COC(=O)C(O)C1CC1 + hydrogen peroxide (OO) → CC(=O)COC(=O)O + OC(O)C1CC1; broken C-C in CC(=O)COC(=O)C(O)C1CC1 380.1, O-O in hydrogen peroxide (OO) 209.5; formed C-O in CC(=O)COC(=O)O 472.0, C-O in OC(O)C1CC1 413.9; ΔH 589.6 - 885.9 = -296.3 kJ/mol